Calculated proton affinities (isolated molecules, 298.15 K, from a machine-learned potential, ±2 kJ/mol)

**C=CC(CC(C=C)C(=O)OC)NC(C)=O**

ion formed: atom; proton affinity (kJ/mol)
- C=CC(CC(C=C)C(=O)OC)NC(C)=[OH+]: O; 940

**C=CC(CC(C=C)C(=O)OC)OC**

- C=CC(CC(C=C)C(=[OH+])OC)OC: O; 922

**C=CC(CC(C=C)C(F)(F)F)SC**

- C=CC(CC(C=C)C(F)(F)F)[SH+]C: S; 836

**C=CC(CC(C=C)C1CC1)SC**

- C=CC(CC(C=C)C1CC1)[SH+]C: S; 867